Computed conformers (isolated molecules, atoms numbered as in the SMILES, hydrogens last, ±0.1 kcal/mol)

CC(=O)Oc1ccc(S(C)(=O)=O)[nH]1:

conformer  shape                                                                                  ΔE (kcal/mol)
1          C1-C2-O4-C5 180°; C2-O4-C5-C6 178°; C7-C8-S9-C10 86°; hydrogen bond N13-H···O3 2.06 Å  0.00
2          C1-C2-O4-C5 -180°; C2-O4-C5-C6 -1°; C7-C8-S9-C10 83°                                   1.15
3          C1-C2-O4-C5 179°; C2-O4-C5-C6 -14°; C7-C8-S9-C10 82°                                   1.19

CC(=O)c1ccc(-c2ccc(N)cc2)[nH]1:

conformer  shape                                                        ΔE (kcal/mol)
1          C1-C2-C4-C5 -1°; C6-C7-C8-C9 -26°; C10-C11-N12-H23 -156°     0.00
2          C1-C2-C4-C5 -180°; C6-C7-C8-C9 -153°; C10-C11-N12-H23 -157°  4.44

CC(=O)c1ccc(-c2cccs2)[nH]1:

conformer  shape                               ΔE (kcal/mol)
1          C1-C2-C4-C5 0°; C6-C7-C8-C9 -180°   0.00
2          C1-C2-C4-C5 -180°; C6-C7-C8-C9 0°   4.48
3          C1-C2-C4-C5 180°; C6-C7-C8-C9 179°  4.52